## Bond strengths, computed (isolated molecules, 298.15 K, ±0.5 kcal/mol)

### CS(=O)(=O)c1cnsc1

| bond | radicals formed | bond dissociation enthalpy (kcal/mol) |
| --- | --- | --- |
| C-S | [CH3] (methyl radical) + O=[S](=O)c1cnsc1 | 72.8 |
| C-S | C[S](=O)=O + [c]1cnsc1 | 84.4 |
| C-H | [CH2]S(=O)(=O)c1cnsc1 + [H] (hydrogen atom) | 104.3 |
| C-H | CS(=O)(=O)c1[c]nsc1 + [H] (hydrogen atom) | 112.5 |
| C-H | CS(=O)(=O)c1[c]snc1 + [H] (hydrogen atom) | 119.0 |

### CS(=O)(=O)c1cnsn1

| bond | radicals formed | bond dissociation enthalpy (kcal/mol) |
| --- | --- | --- |
| C-S | [CH3] (methyl radical) + O=[S](=O)c1cnsn1 | 73.6 |
| C-S | C[S](=O)=O + [c]1cnsn1 | 78.1 |
| C-H | [CH2]S(=O)(=O)c1cnsn1 + [H] (hydrogen atom) | 105.3 |
| C-H | CS(=O)(=O)c1[c]nsn1 + [H] (hydrogen atom) | 115.4 |

### CS(=O)(=O)c1csnn1

| bond | radicals formed | bond dissociation enthalpy (kcal/mol) |
| --- | --- | --- |
| C-S | [CH3] (methyl radical) + O=[S](=O)c1csnn1 | 73.3 |
| C-S | C[S](=O)=O + [c]1csnn1 | 81.2 |
| C-H | [CH2]S(=O)(=O)c1csnn1 + [H] (hydrogen atom) | 105.3 |
| C-H | CS(=O)(=O)c1[c]snn1 + [H] (hydrogen atom) | 120.9 |